# Acidities (computed, isolated molecules, 298.15 K, ±0.02 eV)

## ON=CC1CC(F)CN1

ion formed	atom	deprotonation enthalpy (eV)
[O-]N=CC1CC(F)CN1	O	15.391

## CC#CS(C)=O

ion formed	atom	deprotonation enthalpy (eV)
[CH2-]S(=O)C#CC	C	16.130

## C#CC=CCN(C)C

ion formed	atom	deprotonation enthalpy (eV)
[C-]#CC=CCN(C)C	C	16.114

## C#CCC(C)(C)C=C

ion formed	atom	deprotonation enthalpy (eV)
[C-]#CCC(C)(C)C=C	C	16.369

## CCCC(C)CCN

ion formed	atom	deprotonation enthalpy (eV)
CCCC(C)CC[NH-]	N	17.099